Conformers (computed, isolated molecules, atoms numbered as in the SMILES, hydrogens last, ±0.1 kcal/mol)

CC(=O)c1cccc(C(=O)NCN)c1:

conformer	shape	energy above the lowest (kcal/mol)
1	C1-C2-C4-C5 -2°; C7-C8-C9-O10 11°; C8-C9-N11-C12 178°; C9-N11-C12-N13 -69°; N11-C12-N13-H24 -58°	0.00
2	C1-C2-C4-C5 178°; C7-C8-C9-O10 -21°; C8-C9-N11-C12 -176°; C9-N11-C12-N13 67°; N11-C12-N13-H24 58°	0.83
3	C1-C2-C4-C5 2°; C7-C8-C9-O10 -155°; C8-C9-N11-C12 177°; C9-N11-C12-N13 -67°; N11-C12-N13-H24 -58°	1.56
4	C1-C2-C4-C5 1°; C7-C8-C9-O10 17°; C8-C9-N11-C12 179°; C9-N11-C12-N13 161°; N11-C12-N13-H24 161°	2.11
5	C1-C2-C4-C5 180°; C7-C8-C9-O10 160°; C8-C9-N11-C12 -176°; C9-N11-C12-N13 -167°; N11-C12-N13-H24 82°	2.13

CC(=O)c1cccc(C(=O)NCS)c1:

conformer	shape	energy above the lowest (kcal/mol)
1	C1-C2-C4-C5 -1°; C7-C8-C9-O10 17°; C8-C9-N11-C12 174°; C9-N11-C12-S13 -75°; N11-C12-S13-H24 70°	0.00
2	C1-C2-C4-C5 179°; C7-C8-C9-O10 -158°; C8-C9-N11-C12 -174°; C9-N11-C12-S13 77°; N11-C12-S13-H24 -70°	0.78
3	C1-C2-C4-C5 1°; C7-C8-C9-O10 -156°; C8-C9-N11-C12 173°; C9-N11-C12-S13 -75°; N11-C12-S13-H24 70°	1.46
4	C1-C2-C4-C5 0°; C7-C8-C9-O10 -19°; C8-C9-N11-C12 -178°; C9-N11-C12-S13 -171°; N11-C12-S13-H24 69°	2.01
5	C1-C2-C4-C5 176°; C7-C8-C9-O10 -23°; C8-C9-N11-C12 -176°; C9-N11-C12-S13 -172°; N11-C12-S13-H24 71°	2.65